## Bond strengths, calculated (gas phase, 298.15 K, ±0.5 kcal/mol)

### CCCOC(=O)NCC

bond: radicals formed, bond dissociation enthalpy (kcal/mol)
- N-H: CCCOC(=O)[N]CC + hydrogen atom ([H]), 107.2
- C-H: [CH2]CNC(=O)OCCC + hydrogen atom ([H]), 102.3
- C-H: [CH2]CCOC(=O)NCC + hydrogen atom ([H]), 101.6
- C-N: CCCO[C]=O + CC[NH], 101.2
- C-H: C[CH]COC(=O)NCC + hydrogen atom ([H]), 99.4
- C-O: CCC[O] + CCN[C]=O, 99.2
- C-H: CC[CH]OC(=O)NCC + hydrogen atom ([H]), 97.9
- C-N: CCCOC([NH])=O + ethyl radical ([CH2]C), 95.7
- C-H: C[CH]NC(=O)OCCC + hydrogen atom ([H]), 93.4
- C-C: methyl radical ([CH3]) + [CH2]COC(=O)NCC, 90.7
- C-O: [CH2]CC + CCNC([O])=O, 89.5
- C-C: ethyl radical ([CH2]C) + [CH2]OC(=O)NCC, 88.8
- C-C: [CH2]NC(=O)OCCC + methyl radical ([CH3]), 84.0

### CCCOC(=O)NCN

- N-H: CCCOC(=O)[N]CN + hydrogen atom ([H]), 108.8
- N-H: CCCOC(=O)NC[NH] + hydrogen atom ([H]), 102.4
- C-N: CCCO[C]=O + [NH]CN, 101.7
- C-H: [CH2]CCOC(=O)NCN + hydrogen atom ([H]), 101.7
- C-O: CCC[O] + NCN[C]=O, 99.5
- C-H: C[CH]COC(=O)NCN + hydrogen atom ([H]), 99.4
- C-H: CC[CH]OC(=O)NCN + hydrogen atom ([H]), 98.1
- C-H: CCCOC(=O)N[CH]N + hydrogen atom ([H]), 94.4
- C-N: CCCOC([NH])=O + [CH2]N, 92.6
- C-C: methyl radical ([CH3]) + [CH2]COC(=O)NCN, 90.7
- C-O: [CH2]CC + NCNC([O])=O, 90.2
- C-C: ethyl radical ([CH2]C) + [CH2]OC(=O)NCN, 89.0
- C-N: [CH2]NC(=O)OCCC + amino radical ([NH2]), 83.5

### CCCOC(=O)NCO

- N-H: CCCOC(=O)[N]CO + hydrogen atom ([H]), 108.9
- O-H: CCCOC(=O)NC[O] + hydrogen atom ([H]), 107.5
- C-N: CCCO[C]=O + [NH]CO, 102.6
- C-H: [CH2]CCOC(=O)NCO + hydrogen atom ([H]), 101.7
- C-O: CCC[O] + O=[C]NCO, 100.9
- C-H: C[CH]COC(=O)NCO + hydrogen atom ([H]), 99.9
- C-N: CCCOC([NH])=O + [CH2]O, 98.3
- C-H: CC[CH]OC(=O)NCO + hydrogen atom ([H]), 98.2
- C-H: CCCOC(=O)N[CH]O + hydrogen atom ([H]), 97.0
- C-O: [CH2]NC(=O)OCCC + hydroxyl radical ([OH]), 93.4
- C-O: [CH2]CC + [O]C(=O)NCO, 91.2
- C-C: methyl radical ([CH3]) + [CH2]COC(=O)NCO, 90.7
- C-C: ethyl radical ([CH2]C) + [CH2]OC(=O)NCO, 89.4

### CCCOC(=O)NCS

- N-H: CCCOC(=O)[N]CS + hydrogen atom ([H]), 107.9
- C-H: [CH2]CCOC(=O)NCS + hydrogen atom ([H]), 101.8
- C-N: CCCO[C]=O + [NH]CS, 101.3
- C-O: CCC[O] + O=[C]NCS, 100.6
- C-H: C[CH]COC(=O)NCS + hydrogen atom ([H]), 99.4
- C-H: CC[CH]OC(=O)NCS + hydrogen atom ([H]), 98.3
- C-H: CCCOC(=O)N[CH]S + hydrogen atom ([H]), 92.4
- C-O: [CH2]CC + [O]C(=O)NCS, 91.1
- C-C: methyl radical ([CH3]) + [CH2]COC(=O)NCS, 90.8
- C-N: CCCOC([NH])=O + [CH2]S, 90.6
- C-C: ethyl radical ([CH2]C) + [CH2]OC(=O)NCS, 89.3
- S-H: CCCOC(=O)NC[S] + hydrogen atom ([H]), 88.4
- C-S: [CH2]NC(=O)OCCC + sulfanyl radical ([SH]), 69.5

### CCNC(=O)OC

- N-H: CC[N]C(=O)OC + hydrogen atom ([H]), 107.4
- C-H: [CH2]CNC(=O)OC + hydrogen atom ([H]), 102.3
- C-N: CC[NH] + CO[C]=O, 101.7
- C-O: CCN[C]=O + methoxy radical (C[O]), 99.4
- C-H: [CH2]OC(=O)NCC + hydrogen atom ([H]), 99.0
- C-N: ethyl radical ([CH2]C) + COC([NH])=O, 95.9
- C-H: C[CH]NC(=O)OC + hydrogen atom ([H]), 93.4
- C-O: CCNC([O])=O + methyl radical ([CH3]), 87.3
- C-C: methyl radical ([CH3]) + [CH2]NC(=O)OC, 84.0

### CCNC(=O)OCC

- N-H: CC[N]C(=O)OCC + hydrogen atom ([H]), 107.3
- C-H: [CH2]COC(=O)NCC + hydrogen atom ([H]), 102.9
- C-H: [CH2]CNC(=O)OCC + hydrogen atom ([H]), 102.4
- C-N: CC[NH] + CCO[C]=O, 101.3
- C-O: CCN[C]=O + CC[O], 99.4
- C-H: C[CH]OC(=O)NCC + hydrogen atom ([H]), 97.6
- C-N: ethyl radical ([CH2]C) + CCOC([NH])=O, 95.8
- C-H: C[CH]NC(=O)OCC + hydrogen atom ([H]), 94.4
- C-C: [CH2]OC(=O)NCC + methyl radical ([CH3]), 89.9
- C-O: CCNC([O])=O + ethyl radical ([CH2]C), 89.3
- C-C: methyl radical ([CH3]) + [CH2]NC(=O)OCC, 84.0